A relaxed molecule, calculated positions (Å). Atoms in the order of the SMILES, hydrogens last

| atom | x (Å) | y (Å) | z (Å) |
| --- | --- | --- | --- |
| C1 | 1.650 | 2.241 | 0.849 |
| S2 | 0.119 | 2.074 | -0.065 |
| O3 | -0.919 | 1.691 | 0.923 |
| C4 | 0.558 | 0.566 | -0.988 |
| S5 | 0.904 | -0.886 | 0.009 |
| C6 | -0.763 | -1.386 | 0.486 |
| C7 | -1.448 | -2.251 | -0.540 |
| F8 | -2.667 | -2.597 | -0.113 |
| F9 | -0.776 | -3.376 | -0.788 |
| F10 | -1.605 | -1.617 | -1.712 |
| H11 | 1.815 | 1.331 | 1.422 |
| H12 | 2.468 | 2.431 | 0.155 |
| H13 | 1.517 | 3.092 | 1.511 |
| H14 | -0.269 | 0.379 | -1.669 |
| H15 | 1.451 | 0.788 | -1.573 |
| H16 | -0.665 | -1.971 | 1.399 |
| H17 | -1.366 | -0.506 | 0.696 |

Bonds of each atom but hydrogen, with their lengths:
C1: S2 1.791, H11 1.088, H12 1.089, H13 1.086
S2: C1 1.791, O3 1.483, C4 1.822
O3: S2 1.483
C4: S2 1.822, S5 1.795, H14 1.088, H15 1.090
S5: C4 1.795, C6 1.805
C6: S5 1.805, C7 1.507, H16 1.089, H17 1.087
C7: C6 1.507, F8 1.337, F9 1.334, F10 1.342
F8: C7 1.337
F9: C7 1.334
F10: C7 1.342

Double bond: S2=O3

SMILES: C[S@](=O)CSCC(F)(F)F